Calculated positions (Å), relaxed molecules. Atoms in no particular order

31
C12H14N2O2S
C -3.107 -0.781 1.551
N 1.302 0.331 -0.580
C -1.354 0.492 0.555
H -0.831 1.426 0.411
C -2.669 -1.940 0.932
H -3.196 -2.867 1.098
C 0.278 -0.593 -1.050
H 0.674 -1.608 -1.167
H 4.478 3.017 1.077
H 4.761 3.329 -0.646
C -0.115 -0.844 -3.505
H 3.589 0.161 1.903
H 1.304 -0.397 1.374
N -4.290 -0.847 2.417
C -0.890 -0.657 -0.086
C -0.209 -0.121 -2.392
H 3.100 3.118 -0.047
H 1.960 0.595 -1.303
C 3.211 0.356 0.911
H 0.333 -1.829 -3.498
C -2.468 0.438 1.381
H -0.487 -0.473 -4.447
C -1.553 -1.867 0.111
H -2.845 1.312 1.887
H -1.194 -2.759 -0.383
C 4.134 2.801 0.069
C 1.935 0.055 0.618
O -4.650 0.185 2.964
O -4.844 -1.929 2.538
H -0.658 0.866 -2.407
S 4.301 1.034 -0.289

Bonds of each atom but hydrogen, with their lengths:
C1: C5 1.385, N14 1.468, C21 1.387
N2: C7 1.457, H18 1.013, C27 1.383
C3: H4 1.080, C15 1.395, C21 1.388
C5: C1 1.385, H6 1.079, C23 1.387
C7: N2 1.457, H8 1.096, C15 1.516, C16 1.504
C11: C16 1.331, H20 1.082, H22 1.079
N14: C1 1.468, O28 1.222, O29 1.222
C15: C3 1.395, C7 1.516, C23 1.394
C16: C7 1.504, C11 1.331, H30 1.084
C19: H12 1.079, C27 1.343, S31 1.757
C21: C1 1.387, C3 1.388, H24 1.078
C23: C5 1.387, C15 1.394, H25 1.081
C26: H9 1.087, H10 1.088, H17 1.088, S31 1.811
C27: N2 1.383, H13 1.084, C19 1.343
O28: N14 1.222
O29: N14 1.222
S31: C19 1.757, C26 1.811

Double bonds: C11=C16, N14=O29, C19=C27
Aromatic bonds: C1:C5, C1:C21, C3:C15, C3:C21, C5:C23, C15:C23

C7 [C@@H]: H8, N2, C15 clockwise seen from C16
C27=C19 Z: N2 and S31 on the same side

SMILES: C=C[C@@H](N/C=C\SC)c1ccc([N+](=O)[O-])cc1

Atoms in the order of the SMILES: C11, C16, C7, N2, C27, C19, S31, C26, C15, C3, C21, C1, N14, O29, O28, C5, C23


18
C9H5F2NO
C 1.089 1.009 -0.437
C 1.012 2.355 -0.109
C -1.003 0.606 0.694
F -0.307 -4.679 -0.738
H 1.777 3.056 -0.408
C 0.168 -1.292 -0.369
H -1.546 -2.408 0.459
C -1.092 1.949 1.027
C -0.628 -2.361 -0.095
N 1.164 -3.063 -1.319
H -1.786 -0.069 1.007
H -1.925 2.340 1.590
C 0.086 0.125 -0.037
H 1.931 0.640 -1.004
C 0.066 -3.418 -0.721
C -0.079 2.799 0.617
O 1.233 -1.690 -1.094
F -0.158 4.097 0.937

Bonds of each atom but hydrogen, with their lengths:
C1: C2 1.388, C13 1.396, H14 1.080
C2: C1 1.388, H5 1.080, C16 1.384
C3: C8 1.387, H11 1.080, C13 1.397
F4: C15 1.315
C6: C9 1.361, C13 1.458, O17 1.348
C8: C3 1.387, H12 1.079, C16 1.384
C9: C6 1.361, H7 1.073, C15 1.411
N10: C15 1.300, O17 1.393
C13: C1 1.396, C3 1.397, C6 1.458
C15: F4 1.315, C9 1.411, N10 1.300
C16: C2 1.384, C8 1.384, F18 1.339
O17: C6 1.348, N10 1.393
F18: C16 1.339

Aromatic bonds: C1:C2, C1:C13, C2:C16, C3:C8, C3:C13, C6:C9, C6:O17, C8:C16, C9:C15, N10:C15, N10:O17

SMILES: Fc1ccc(-c2cc(F)no2)cc1

Atoms in the order of the SMILES: F18, C16, C8, C3, C13, C6, C9, C15, F4, N10, O17, C1, C2